Bond strengths of CS(=O)(=O)c1ccccc1S (computed, gas phase, 298.15 K, ±0.02 eV):

bond: radicals formed | bond dissociation enthalpy (eV)
C-H: CS(=O)(=O)c1[c]cccc1S + hydrogen atom, [H] | 4.969
C-H: CS(=O)(=O)c1c[c]ccc1S + hydrogen atom, [H] | 4.936
C-H: CS(=O)(=O)c1ccc[c]c1S + hydrogen atom, [H] | 4.927
C-H: CS(=O)(=O)c1cc[c]cc1S + hydrogen atom, [H] | 4.901
C-H: [CH2]S(=O)(=O)c1ccccc1S + hydrogen atom, [H] | 4.533
C-S: CS(=O)(=O)c1[c]cccc1 + sulfanyl radical, [SH] | 3.884
S-H: CS(=O)(=O)c1ccccc1[S] + hydrogen atom, [H] | 3.685
C-S: C[S](=O)=O + Sc1[c]cccc1 | 3.611
C-S: methyl radical, [CH3] + O=[S](=O)c1ccccc1S | 3.184